## Enthalpies of isomers of C14H24FN3O2Si (computed, gas phase, 298.15 K, from a machine-learned potential, ±0.3 kcal/mol)

isomer                                           relative enthalpy (kcal/mol)
C[Si](C)(C)[C@@]1(C=O)NOC[C@H]1NCCCc1c[nH]cc1F   0.0
C[Si](C)(C)[C@@]1(C=O)NOC[C@@H]1NCCCc1c[nH]cc1F  3.0